Reaction enthalpies from bond strengths, calculated (isolated molecules, 298.15 K, bond dissociation enthalpies in kcal/mol, from a machine-learned potential, ±0.5 kcal/mol)

CC(=O)C1COC(C)C1 + hydrogen sulfide (S) -> CC(=O)S + CC1CCCO1; broken C-C in CC(=O)C1COC(C)C1 81.2, S-H in hydrogen sulfide (S) 90.9; formed C-S in CC(=O)S 74.1, C-H in CC1CCCO1 97.8; ΔH 172.1 - 171.9 = 0.2 kcal/mol

methoxycarbonyloxirane (COC(=O)C1CO1) + ammonia (N) -> methylamine (CN) + carboxyoxirane (O=C(O)C1CO1); broken C-O in methoxycarbonyloxirane (COC(=O)C1CO1) 89.0, N-H in ammonia (N) 107.2; formed C-N in methylamine (CN) 84.2, O-H in carboxyoxirane (O=C(O)C1CO1) 110.6; ΔH 196.2 - 194.8 = 1.4 kcal/mol